**Reaction energies, computed (gas phase, 298.15 K, ±0.02 eV)**

reaction: type; ΔH (eV); ΔG (eV)
SCS + ClCl → SC(S)Cl + Cl: chlorination of a saturated carbon; -1.113; -1.104
SCc1ccncc1 + O[N+](=O)[O-] → O=[N+]([O-])c1cc(CS)ccn1 + O: nitration of the aromatic ring with nitric acid; -1.244; -1.179
[SiH3]CS + ClCl → [SiH3]C(S)Cl + Cl: chlorination of a saturated carbon; -1.154; -1.127
C#CCCS(N)(=O)=O + C → C#CCC + CS(N)(=O)=O: exchange of groups with methane; 0.099; 0.015
C#CCS(N)(=O)=O + [H][H] → C=CCS(N)(=O)=O: hydrogenation of the C#C bond to C=C; -1.881; -1.498
C=CCCS(N)(=O)=O + Cl → CC(Cl)CCS(N)(=O)=O: addition of hydrogen chloride to the C=C bond; -0.789; -0.297